**Computed conformers (gas phase, atoms numbered as in the SMILES, hydrogens last, ±0.4 kJ/mol)**

CCOc1ncnc(C(F)F)n1:

conformer: shape, ΔE (kJ/mol)
1: C1-C2-O3-C4 180°; C2-O3-C4-N5 -180°; N7-C8-C9-F10 -121°, 0.00
2: C1-C2-O3-C4 81°; C2-O3-C4-N5 -179°; N7-C8-C9-F10 122°, 0.87
3: C1-C2-O3-C4 -180°; C2-O3-C4-N5 0°; N7-C8-C9-F10 -59°, 1.67
4: C1-C2-O3-C4 180°; C2-O3-C4-N5 0°; N7-C8-C9-F10 -121°, 2.92
5: C1-C2-O3-C4 82°; C2-O3-C4-N5 1°; N7-C8-C9-F10 61°, 3.18

CCOc1ncnc(N(C)O)n1:

1: C1-C2-O3-C4 179°; C2-O3-C4-N5 -1°; N7-C8-N9-C10 20°; C8-N9-O11-H22 8°; hydrogen bond O11-H···N12 1.91 Å, 0.00
2: C1-C2-O3-C4 82°; C2-O3-C4-N5 2°; N7-C8-N9-C10 -19°; C8-N9-O11-H22 -8°; hydrogen bond O11-H···N12 1.91 Å, 1.08
3: C1-C2-O3-C4 178°; C2-O3-C4-N5 1°; N7-C8-N9-C10 -162°; C8-N9-O11-H22 10°; hydrogen bond O11-H···N7 1.92 Å, 2.20
4: C1-C2-O3-C4 179°; C2-O3-C4-N5 180°; N7-C8-N9-C10 161°; C8-N9-O11-H22 -10°; hydrogen bond O11-H···N7 1.91 Å, 2.43
5: C1-C2-O3-C4 82°; C2-O3-C4-N5 3°; N7-C8-N9-C10 -163°; C8-N9-O11-H22 9°; hydrogen bond O11-H···N7 1.92 Å, 3.30

CCOc1ncnc(NC(C)(C)C)c1C(C)C:

1: C1-C2-O3-C4 180°; C2-O3-C4-N5 0°; N7-C8-N9-C10 -8°; C8-N9-C10-C11 -176°; C8-C14-C15-C16 120°, 0.00
2: C1-C2-O3-C4 180°; C2-O3-C4-N5 0°; N7-C8-N9-C10 7°; C8-N9-C10-C11 58°; C8-C14-C15-C16 64°, 0.78
3: C1-C2-O3-C4 -81°; C2-O3-C4-N5 -2°; N7-C8-N9-C10 -6°; C8-N9-C10-C11 -59°; C8-C14-C15-C16 65°, 2.11

CCOc1ncnc(O[C@@H](OC)S(C)(=O)=O)c1F:

1: C1-C2-O3-C4 -178°; C2-O3-C4-N5 1°; N7-C8-O9-C10 6°; C8-O9-C10-O11 80°; O9-C10-O11-C12 -146°, 0.00
2: C1-C2-O3-C4 81°; C2-O3-C4-N5 4°; N7-C8-O9-C10 5°; C8-O9-C10-O11 80°; O9-C10-O11-C12 -146°, 1.30
3: C1-C2-O3-C4 -180°; C2-O3-C4-N5 1°; N7-C8-O9-C10 -22°; C8-O9-C10-O11 149°; O9-C10-O11-C12 -79°, 3.75
4: C1-C2-O3-C4 -82°; C2-O3-C4-N5 -1°; N7-C8-O9-C10 -21°; C8-O9-C10-O11 149°; O9-C10-O11-C12 -78°, 5.17

CCOc1ncnc(OC)c1OC(=O)C1CCC1:

1: C1-C2-O3-C4 177°; C2-O3-C4-N5 4°; N7-C8-O9-C10 -1°; C8-C11-O12-C13 -109°; C11-O12-C13-O14 7°, 0.00
2: C1-C2-O3-C4 -179°; C2-O3-C4-N5 -2°; N7-C8-O9-C10 1°; C8-C11-O12-C13 91°; C11-O12-C13-O14 1°, 1.37
3: C1-C2-O3-C4 82°; C2-O3-C4-N5 1°; N7-C8-O9-C10 3°; C8-C11-O12-C13 78°; C11-O12-C13-O14 5°, 2.33
4: C1-C2-O3-C4 83°; C2-O3-C4-N5 0°; N7-C8-O9-C10 2°; C8-C11-O12-C13 90°; C11-O12-C13-O14 1°, 3.13
5: C1-C2-O3-C4 83°; C2-O3-C4-N5 -1°; N7-C8-O9-C10 1°; C8-C11-O12-C13 105°; C11-O12-C13-O14 -6°, 3.19

CCOc1ncnc2c1S[C@@H](CCC1CCC1)C2:

1: C1-C2-O3-C4 -180°; C2-O3-C4-N5 0°; S10-C11-C12-C13 -65°; C11-C12-C13-C14 -177°; C12-C13-C14-C15 172°, 0.00
2: C1-C2-O3-C4 81°; C2-O3-C4-N5 2°; S10-C11-C12-C13 -64°; C11-C12-C13-C14 -177°; C12-C13-C14-C15 68°, 1.35
3: C1-C2-O3-C4 -82°; C2-O3-C4-N5 -2°; S10-C11-C12-C13 -65°; C11-C12-C13-C14 -177°; C12-C13-C14-C15 66°, 1.42
4: C1-C2-O3-C4 80°; C2-O3-C4-N5 3°; S10-C11-C12-C13 -61°; C11-C12-C13-C14 -62°; C12-C13-C14-C15 -176°, 2.81
5: C1-C2-O3-C4 81°; C2-O3-C4-N5 2°; S10-C11-C12-C13 -177°; C11-C12-C13-C14 178°; C12-C13-C14-C15 -173°, 3.76